# Vibrations (calculated, isolated molecules, harmonic)

## CCO[C@@H]1CCCCC[C@@H]1/C=N\O, C10H19NO2

Harmonic vibrations (cm^-1): 41, 53, 66, 83, 107, 149, 176, 216, 244, 246, 283, 300, 326, 350, 405, 418, 452, 495, 529, 601, 662, 699, 760, 788, 825, 847, 872, 891, 908, 910, 937, 976, 981, 1027, 1047, 1073, 1083, 1101, 1136, 1151, 1153, 1180, 1188, 1200, 1232, 1251, 1271, 1292, 1308, 1313, 1332, 1350, 1364, 1367, 1374, 1385, 1394, 1398, 1404, 1412, 1415, 1443, 1491, 1492, 1493, 1495, 1508, 1510, 1514, 1533, 1708, 2988, 3000, 3023, 3024, 3028, 3030, 3038, 3045, 3048, 3053, 3060, 3075, 3076, 3080, 3090, 3128, 3133, 3177, 3849
Zero-point energy: 180.0 kcal/mol
Entropy at 298.15 K (vibrations below 60 cm^-1 counted as 60): 490.6 J/(mol K)
Rotational constants (GHz): 0.801, 0.695, 0.450

## CCO[C@@H]1CCCCC[C@H]1/C=N\O, C10H19NO2

Harmonic vibrations (cm^-1): 48, 59, 70, 85, 98, 165, 169, 220, 229, 251, 278, 297, 318, 363, 395, 421, 458, 471, 524, 558, 589, 709, 757, 778, 822, 866, 877, 889, 910, 919, 935, 973, 1026, 1033, 1054, 1077, 1083, 1130, 1142, 1151, 1155, 1171, 1191, 1212, 1218, 1233, 1286, 1293, 1308, 1310, 1333, 1339, 1347, 1371, 1379, 1382, 1392, 1396, 1405, 1407, 1420, 1443, 1491, 1492, 1492, 1495, 1508, 1509, 1514, 1533, 1710, 2945, 2986, 3021, 3022, 3026, 3029, 3036, 3041, 3050, 3054, 3062, 3074, 3084, 3087, 3099, 3130, 3136, 3161, 3848
Zero-point energy: 179.9 kcal/mol
Entropy at 298.15 K (vibrations below 60 cm^-1 counted as 60): 492.5 J/(mol K)
Rotational constants (GHz): 0.789, 0.657, 0.387

## CCO[C@@H]1CCCCCC[C@@H]1CC, C12H24O

Harmonic vibrations (cm^-1): 33, 56, 69, 86, 115, 179, 203, 218, 230, 236, 249, 275, 282, 318, 333, 381, 409, 446, 459, 490, 584, 612, 709, 774, 796, 808, 822, 847, 888, 894, 907, 934, 978, 1012, 1019, 1026, 1049, 1070, 1084, 1095, 1123, 1132, 1137, 1153, 1168, 1179, 1189, 1191, 1237, 1249, 1268, 1293, 1299, 1305, 1312, 1333, 1352, 1358, 1371, 1375, 1386, 1390, 1395, 1398, 1407, 1410, 1418, 1428, 1449, 1488, 1491, 1492, 1496, 1500, 1503, 1508, 1508, 1508, 1516, 1525, 1533, 2979, 2993, 3009, 3011, 3017, 3022, 3024, 3028, 3031, 3033, 3037, 3045, 3049, 3057, 3063, 3070, 3073, 3079, 3081, 3093, 3105, 3116, 3128, 3134
Zero-point energy: 217.3 kcal/mol
Entropy at 298.15 K (vibrations below 60 cm^-1 counted as 60): 499.6 J/(mol K)
Rotational constants (GHz): 0.888, 0.557, 0.443